## Conformers, computed (gas phase, atoms numbered as in the SMILES, hydrogens last, ±0.1 kcal/mol)

### CO[C@@H](N)C(=O)NCO

conformer: shape, relative energy (kcal/mol)
1: C1-O2-C3-N4 67°; O2-C3-N4-H14 -170°; O2-C3-C5-O6 -166°; C3-C5-N7-C8 -177°; C5-N7-C8-O9 63°, 0.00
2: C1-O2-C3-N4 68°; O2-C3-N4-H14 -173°; O2-C3-C5-O6 178°; C3-C5-N7-C8 177°; C5-N7-C8-O9 -64°, 0.09

### C#CN1CC[C@@H](NC[C@@H]2C[C@@H](P(C)C)CNCN2)C1

1: C5-C6-N7-C8 -76°; C6-N7-C8-C9 102°; N7-C8-C9-C10 172°; C10-C11-P12-C13 -72°; hydrogen bond N18-H···N7 2.27 Å, 0.00
2: C5-C6-N7-C8 -64°; C6-N7-C8-C9 -170°; N7-C8-C9-C10 -180°; C10-C11-P12-C13 -174°; hydrogen bond N18-H···N7 2.30 Å, 0.05
3: C5-C6-N7-C8 -179°; C6-N7-C8-C9 -167°; N7-C8-C9-C10 -171°; C10-C11-P12-C13 41°; hydrogen bond N7-H···N18 2.29 Å, 0.08
4: C5-C6-N7-C8 -65°; C6-N7-C8-C9 -175°; N7-C8-C9-C10 -176°; C10-C11-P12-C13 -159°, 0.66
5: C5-C6-N7-C8 -180°; C6-N7-C8-C9 50°; N7-C8-C9-C10 -178°; C10-C11-P12-C13 -158°, 2.75

### C#CN1CC[C@@H](NC[C@@H]2C[C@H](P(C)C)CNCN2)C1

1: C5-C6-N7-C8 -81°; C6-N7-C8-C9 168°; N7-C8-C9-C10 64°; C10-C11-P12-C13 176°, 0.00
2: C5-C6-N7-C8 -175°; C6-N7-C8-C9 -179°; N7-C8-C9-C10 179°; C10-C11-P12-C13 162°, 0.62
3: C5-C6-N7-C8 177°; C6-N7-C8-C9 75°; N7-C8-C9-C10 -178°; C10-C11-P12-C13 58°, 1.16
4: C5-C6-N7-C8 -175°; C6-N7-C8-C9 180°; N7-C8-C9-C10 178°; C10-C11-P12-C13 39°, 1.30
5: C5-C6-N7-C8 -178°; C6-N7-C8-C9 170°; N7-C8-C9-C10 -65°; C10-C11-P12-C13 175°, 1.45

### C#CN1CC[C@@H](NC[C@H]2C[C@@H](P(C)C)CNCN2)C1

1: C5-C6-N7-C8 -65°; C6-N7-C8-C9 173°; N7-C8-C9-C10 171°; C10-C11-P12-C13 177°, 0.00
2: C5-C6-N7-C8 -64°; C6-N7-C8-C9 172°; N7-C8-C9-C10 172°; C10-C11-P12-C13 -164°, 0.68
3: C5-C6-N7-C8 -74°; C6-N7-C8-C9 173°; N7-C8-C9-C10 -75°; C10-C11-P12-C13 37°, 1.19
4: C5-C6-N7-C8 -173°; C6-N7-C8-C9 179°; N7-C8-C9-C10 63°; C10-C11-P12-C13 -48°, 1.31
5: C5-C6-N7-C8 -171°; C6-N7-C8-C9 -178°; N7-C8-C9-C10 58°; C10-C11-P12-C13 -70°, 1.36

### C#CN1CC[C@@H](NC[C@H]2C[C@H](P(C)C)CNCN2)C1

1: C5-C6-N7-C8 -174°; C6-N7-C8-C9 171°; N7-C8-C9-C10 172°; C10-C11-P12-C13 159°, 0.00
2: C5-C6-N7-C8 -63°; C6-N7-C8-C9 -175°; N7-C8-C9-C10 57°; C10-C11-P12-C13 40°, 3.62
3: C5-C6-N7-C8 -71°; C6-N7-C8-C9 -106°; N7-C8-C9-C10 60°; C10-C11-P12-C13 -85°, 4.83
4: C5-C6-N7-C8 -54°; C6-N7-C8-C9 -75°; N7-C8-C9-C10 -53°; C10-C11-P12-C13 40°, 5.09
5: C5-C6-N7-C8 -57°; C6-N7-C8-C9 -71°; N7-C8-C9-C10 175°; C10-C11-P12-C13 62°, 5.56

### COCCOC(=N)CC(F)(F)F

1: C1-O2-C3-C4 -177°; O2-C3-C4-O5 70°; C3-C4-O5-C6 179°; C4-O5-C6-N7 1°; O5-C6-C8-C9 103°, 0.00
2: C1-O2-C3-C4 -172°; O2-C3-C4-O5 68°; C3-C4-O5-C6 80°; C4-O5-C6-N7 4°; O5-C6-C8-C9 104°, 0.13
3: C1-O2-C3-C4 -178°; O2-C3-C4-O5 71°; C3-C4-O5-C6 -176°; C4-O5-C6-N7 -3°; O5-C6-C8-C9 -104°, 0.36
4: C1-O2-C3-C4 178°; O2-C3-C4-O5 179°; C3-C4-O5-C6 177°; C4-O5-C6-N7 2°; O5-C6-C8-C9 98°, 0.63
5: C1-O2-C3-C4 177°; O2-C3-C4-O5 173°; C3-C4-O5-C6 82°; C4-O5-C6-N7 1°; O5-C6-C8-C9 102°, 0.67